A distorted molecule: calculated positions (Å), displacements from the relaxed shape (Å), forces (eV/Å, ±0.009) and work on the way back, half of force times distance (eV); atoms in the order of the SMILES, hydrogens last

N#Cc1ccc(C/C(O)=C\B(O)O)cc1:

atom x y z dx dy dz Fx Fy Fz work
N1 -3.816 -3.159 -2.960 0.063 0.031 0.060 3.257 2.297 2.259 -0.206
C2 -2.986 -2.597 -2.269 0.142 0.080 0.034 -14.392 -10.227 -13.635 1.663
C3 -2.258 -2.145 -1.454 -0.063 -0.103 -0.036 10.091 10.638 9.806 1.042
C4 -2.100 -0.727 -1.534 0.004 -0.080 -0.151 3.843 1.325 5.030 0.425
C5 -1.117 0.017 -0.543 0.079 0.056 -0.010 -1.924 -2.278 -1.444 0.133
C6 -0.297 -0.690 0.372 0.075 0.114 0.076 -2.539 -3.625 -4.723 0.481
C7 0.771 -0.103 1.126 0.131 0.015 -0.055 -1.585 3.140 -1.195 0.047
C8 1.849 0.540 0.227 0.091 0.070 -0.140 -3.996 -12.922 1.946 0.770
O9 2.473 -0.605 -0.406 0.010 -0.173 -0.037 7.575 10.993 1.135 0.934
C10 2.079 1.720 0.340 -0.045 -0.042 0.016 4.159 9.137 -1.093 0.294
B11 1.607 2.997 1.058 0.130 0.044 -0.003 -6.180 -6.465 1.727 0.547
O12 0.362 2.892 1.734 0.037 0.063 -0.057 1.355 -2.529 -1.233 0.019
O13 2.045 4.146 1.006 0.027 -0.066 0.007 7.555 6.948 -2.707 0.137
C14 -0.444 -2.177 0.188 0.033 0.015 -0.069 1.791 1.790 3.491 0.077
C15 -1.439 -2.745 -0.535 -0.058 0.072 0.061 1.526 -3.936 0.322 0.176
H16 -2.678 -0.021 -2.031 0.065 0.034 -0.008 -1.111 0.425 -1.406 0.023
H17 -1.131 1.112 -0.576 -0.014 0.072 -0.070 0.083 -0.435 -0.044 0.015
H18 0.175 0.602 1.688 0.008 -0.067 -0.072 0.744 1.006 0.470 0.048
H19 1.070 -0.795 1.788 0.002 0.050 -0.087 1.964 -2.348 2.250 0.155
H20 1.924 -1.220 -0.504 -0.074 0.053 -0.126 -7.363 -7.610 -1.071 -0.138
H21 2.881 2.004 -0.302 -0.091 0.044 0.023 1.088 0.393 -0.803 0.050
H22 -0.027 3.607 2.169 -0.100 -0.065 -0.006 -0.349 1.853 0.742 0.045
H23 2.993 4.218 0.490 0.169 -0.032 0.004 -3.651 -0.120 1.979 0.303
H24 0.216 -2.863 0.911 0.071 -0.069 0.003 -1.511 1.520 -1.823 0.109
H25 -1.397 -3.865 -0.534 0.063 0.028 0.090 -0.430 1.031 0.025 -0.002

Sum of the work: 7.147 eV. Energy above the relaxed shape: 6.932 eV